## Conformers (calculated, gas phase, atoms numbered as in the SMILES, hydrogens last, from a machine-learned potential, ±0.4 kJ/mol)

### CN(C)[C@@H](O)[C@@H](O)C=O

| conformer | shape | ΔE (kJ/mol) |
| --- | --- | --- |
| 1 | C1-N2-C4-O5 -53°; N2-C4-O5-H17 175°; N2-C4-C6-O7 48°; C4-C6-O7-H19 -28°; C4-C6-C8-O9 43°; hydrogen bond O5-H···O9 2.06 Å; hydrogen bond O7-H···N2 2.13 Å | 0.00 |
| 2 | C1-N2-C4-O5 -58°; N2-C4-O5-H17 90°; N2-C4-C6-O7 -89°; C4-C6-O7-H19 124°; C4-C6-C8-O9 -124°; hydrogen bond O5-H···O7 2.10 Å; hydrogen bond O7-H···O9 2.04 Å | 1.68 |
| 3 | C1-N2-C4-O5 -75°; N2-C4-O5-H17 -40°; N2-C4-C6-O7 57°; C4-C6-O7-H19 123°; C4-C6-C8-O9 -120°; hydrogen bond O7-H···O9 2.01 Å | 2.61 |
| 4 | C1-N2-C4-O5 54°; N2-C4-O5-H17 172°; N2-C4-C6-O7 -176°; C4-C6-O7-H19 129°; C4-C6-C8-O9 -125°; hydrogen bond O5-H···O7 2.23 Å; hydrogen bond O7-H···O9 2.00 Å | 11.39 |

### CN(C)[C@@H](O)[C@H](O)C=O

| conformer | shape | ΔE (kJ/mol) |
| --- | --- | --- |
| 1 | C1-N2-C4-O5 -63°; N2-C4-O5-H17 89°; N2-C4-C6-O7 -87°; C4-C6-O7-H19 -126°; C4-C6-C8-O9 125°; hydrogen bond O5-H···O7 2.10 Å; hydrogen bond O7-H···O9 2.00 Å | 0.00 |
| 2 | C1-N2-C4-O5 74°; N2-C4-O5-H17 170°; N2-C4-C6-O7 -175°; C4-C6-O7-H19 -119°; C4-C6-C8-O9 118°; hydrogen bond O5-H···O7 2.19 Å; hydrogen bond O7-H···O9 2.02 Å | 0.44 |
| 3 | C1-N2-C4-O5 70°; N2-C4-O5-H17 97°; N2-C4-C6-O7 44°; C4-C6-O7-H19 -24°; C4-C6-C8-O9 -49°; hydrogen bond O5-H···O9 1.92 Å; hydrogen bond O7-H···N2 2.06 Å | 2.23 |
| 4 | C1-N2-C4-O5 68°; N2-C4-O5-H17 58°; N2-C4-C6-O7 -56°; C4-C6-O7-H19 -129°; C4-C6-C8-O9 129°; hydrogen bond O7-H···O9 2.03 Å | 7.94 |
| 5 | C1-N2-C4-O5 156°; N2-C4-O5-H17 -45°; N2-C4-C6-O7 56°; C4-C6-O7-H19 -137°; C4-C6-C8-O9 132°; hydrogen bond O7-H···O9 2.03 Å | 9.05 |